Relaxed molecules, calculated positions (Å). Atoms in the order of the SMILES, hydrogens last

17
C5H5FNO4P
O 0.088 -2.959 2.505
P 0.299 -2.242 1.270
O 1.810 -2.065 0.830
O -0.399 -2.787 -0.008
O -0.219 -0.710 1.405
C -0.264 0.172 0.383
N -0.280 -0.247 -0.867
C -0.343 0.662 -1.855
C -0.402 2.019 -1.616
C -0.395 2.467 -0.295
C -0.323 1.531 0.707
F -0.307 1.897 1.985
H 2.399 -2.156 1.583
H -0.423 -2.077 -0.687
H -0.348 0.266 -2.859
H -0.454 2.716 -2.438
H -0.440 3.516 -0.041

Bonds of each atom but hydrogen, with their lengths:
O1: P2 1.444
P2: O1 1.444, O3 1.584, O4 1.555, O5 1.623
O3: P2 1.584, H13 0.960
O4: P2 1.555, H14 0.983
O5: P2 1.623, C6 1.351
C6: O5 1.351, N7 1.318, C11 1.398
N7: C6 1.318, C8 1.344
C8: N7 1.344, C9 1.379, H15 1.079
C9: C8 1.379, C10 1.395, H16 1.079
C10: C9 1.395, C11 1.373, H17 1.080
C11: C6 1.398, C10 1.373, F12 1.329
F12: C11 1.329

Double bond: O1=P2
Aromatic bonds: C6:N7, C6:C11, N7:C8, C8:C9, C9:C10, C10:C11

SMILES: O=P(O)(O)Oc1ncccc1F

27
C12H11F3O
C -0.956 -2.947 -2.598
C -1.876 -1.995 -2.439
O -1.680 -0.655 -2.371
C -0.326 -0.227 -2.503
C -0.286 1.262 -2.386
C -0.023 1.943 -1.264
C 0.225 1.384 0.074
C 1.161 2.011 0.906
C 1.438 1.514 2.168
C 0.765 0.384 2.624
C 1.053 -0.120 4.006
F 2.370 -0.186 4.243
F 0.537 0.689 4.944
F 0.548 -1.337 4.220
C -0.188 -0.234 1.827
C -0.459 0.266 0.558
H 0.098 -2.750 -2.703
H -1.286 -3.973 -2.626
H -2.927 -2.226 -2.339
H 0.283 -0.699 -1.728
H 0.051 -0.544 -3.478
H -0.465 1.823 -3.294
H 0.042 3.023 -1.334
H 1.681 2.891 0.549
H 2.170 1.999 2.798
H -0.721 -1.098 2.193
H -1.225 -0.196 -0.047

Bonds of each atom but hydrogen, with their lengths:
C1: C2 1.333, H17 1.077, H18 1.078
C2: C1 1.333, O3 1.356, H19 1.081
O3: C2 1.356, C4 1.426
C4: O3 1.426, C5 1.494, H20 1.093, H21 1.092
C5: C4 1.494, C6 1.339, H22 1.082
C6: C5 1.339, C7 1.471, H23 1.084
C7: C6 1.471, C8 1.401, C16 1.397
C8: C7 1.401, C9 1.384, H24 1.083
C9: C8 1.384, C10 1.392, H25 1.081
C10: C9 1.392, C11 1.499, C15 1.388
C11: C10 1.499, F12 1.340, F13 1.342, F14 1.335
F12: C11 1.340
F13: C11 1.342
F14: C11 1.335
C15: C10 1.388, C16 1.391, H26 1.079
C16: C7 1.397, C15 1.391, H27 1.080

Double bonds: C1=C2, C5=C6
Aromatic bonds: C7:C8, C7:C16, C8:C9, C9:C10, C10:C15, C15:C16

C5=C6 Z: C4 and C7 on the same side

SMILES: C=COC/C=C\c1ccc(C(F)(F)F)cc1

25
C12H11FO
F 2.077 4.898 4.039
C 1.402 4.687 2.900
C 1.287 3.468 2.375
C 0.556 3.244 1.145
C 0.389 2.054 0.531
C 0.906 0.785 0.995
C 0.748 -0.368 0.332
O 0.141 -0.405 -0.889
C -0.450 -1.587 -1.266
C -0.510 -1.842 -2.632
C -1.122 -3.002 -3.082
C -1.671 -3.908 -2.177
C -1.609 -3.638 -0.817
C -1.005 -2.473 -0.350
H 0.987 5.594 2.487
H 1.756 2.644 2.893
H 0.109 4.118 0.687
H -0.178 2.031 -0.389
H 1.464 0.731 1.918
H 1.134 -1.312 0.692
H -0.071 -1.131 -3.317
H -1.167 -3.202 -4.143
H -2.144 -4.811 -2.532
H -2.043 -4.329 -0.107
H -0.987 -2.249 0.706

Bonds of each atom but hydrogen, with their lengths:
F1: C2 1.341
C2: F1 1.341, C3 1.332, H15 1.080
C3: C2 1.332, C4 1.448, H16 1.080
C4: C3 1.448, C5 1.349, H17 1.083
C5: C4 1.349, C6 1.447, H18 1.081
C6: C5 1.447, C7 1.339, H19 1.080
C7: C6 1.339, O8 1.364, H20 1.082
O8: C7 1.364, C9 1.374
C9: O8 1.374, C10 1.391, C14 1.390
C10: C9 1.391, C11 1.387, H21 1.080
C11: C10 1.387, C12 1.393, H22 1.081
C12: C11 1.393, C13 1.388, H23 1.079
C13: C12 1.388, C14 1.393, H24 1.082
C14: C9 1.390, C13 1.393, H25 1.080

Double bonds: C2=C3, C4=C5, C6=C7
Aromatic bonds: C9:C10, C9:C14, C10:C11, C11:C12, C12:C13, C13:C14

C2=C3 E: F1 and C4 on opposite sides
C4=C5 Z: C3 and C6 on the same side
C6=C7 Z: C5 and O8 on the same side

SMILES: F/C=C/C=C\C=C/Oc1ccccc1

26
C13H12O
C 4.382 3.315 -1.746
C 4.108 1.955 -1.298
C 3.883 0.825 -0.927
C 3.642 -0.509 -0.497
C 2.455 -0.945 -0.026
C 1.273 -0.126 0.099
C 0.129 -0.621 0.584
O -0.955 0.181 0.787
C -2.192 -0.413 0.758
C -2.470 -1.535 -0.015
C -3.761 -2.057 -0.009
C -4.762 -1.463 0.747
C -4.470 -0.332 1.504
C -3.188 0.196 1.515
H 4.557 3.339 -2.820
H 3.543 3.973 -1.524
H 5.265 3.713 -1.249
H 4.471 -1.202 -0.556
H 2.378 -1.982 0.279
H 1.323 0.913 -0.199
H 0.013 -1.654 0.892
H -1.700 -1.977 -0.629
H -3.980 -2.928 -0.610
H -5.761 -1.873 0.744
H -5.244 0.140 2.094
H -2.939 1.069 2.100

Bonds of each atom but hydrogen, with their lengths:
C1: C2 1.458, H15 1.088, H16 1.089, H17 1.089
C2: C1 1.458, C3 1.210
C3: C2 1.210, C4 1.422
C4: C3 1.422, C5 1.349, H18 1.082
C5: C4 1.349, C6 1.443, H19 1.084
C6: C5 1.443, C7 1.338, H20 1.082
C7: C6 1.338, O8 1.364, H21 1.084
O8: C7 1.364, C9 1.373
C9: O8 1.373, C10 1.391, C14 1.391
C10: C9 1.391, C11 1.393, H22 1.079
C11: C10 1.393, C12 1.388, H23 1.081
C12: C11 1.388, C13 1.392, H24 1.080
C13: C12 1.392, C14 1.387, H25 1.082
C14: C9 1.391, C13 1.387, H26 1.080

Double bonds: C4=C5, C6=C7
Triple bond: C2#C3
Aromatic bonds: C9:C10, C9:C14, C10:C11, C11:C12, C12:C13, C13:C14

C4=C5 Z: C3 and C6 on the same side
C6=C7 E: C5 and O8 on opposite sides

SMILES: CC#C/C=C\C=C\Oc1ccccc1

31
C9H16O5S
C -1.532 0.939 4.661
O -0.822 1.190 3.443
C -1.023 0.273 2.482
O -1.722 -0.697 2.628
C -0.304 0.651 1.212
C -1.123 1.709 0.460
C -0.441 2.082 -0.850
C -0.217 0.854 -1.726
C 0.589 -0.177 -0.962
O 0.711 -1.398 -1.753
S 2.031 -1.533 -2.608
C 1.749 -3.157 -3.203
O 1.998 -0.610 -3.695
O 3.160 -1.526 -1.736
C -0.072 -0.578 0.339
H -1.261 1.749 5.329
H -1.236 -0.020 5.079
H -2.603 0.932 4.479
H 0.652 1.098 1.494
H -1.254 2.588 1.093
H -2.116 1.300 0.254
H 0.521 2.557 -0.634
H -1.039 2.817 -1.389
H -1.178 0.407 -1.994
H 0.299 1.114 -2.648
H 1.598 0.196 -0.766
H 2.590 -3.394 -3.848
H 1.708 -3.836 -2.358
H 0.821 -3.165 -3.767
H 0.549 -1.308 0.858
H -1.029 -1.056 0.124

Bonds of each atom but hydrogen, with their lengths:
C1: O2 1.432, H16 1.084, H17 1.087, H18 1.086
O2: C1 1.432, C3 1.343
C3: O2 1.343, O4 1.204, C5 1.508
O4: C3 1.204
C5: C3 1.508, C6 1.535, C15 1.525, H19 1.092
C6: C5 1.535, C7 1.523, H20 1.091, H21 1.094
C7: C6 1.523, C8 1.525, H22 1.094, H23 1.090
C8: C7 1.525, C9 1.515, H24 1.093, H25 1.088
C9: C8 1.515, O10 1.460, C15 1.513, H26 1.093
O10: C9 1.460, S11 1.578
S11: O10 1.578, C12 1.752, O13 1.426, O14 1.427
C12: S11 1.752, H27 1.086, H28 1.085, H29 1.086
O13: S11 1.426
O14: S11 1.427
C15: C5 1.525, C9 1.513, H30 1.090, H31 1.091

Double bonds: C3=O4, S11=O13, S11=O14

C9 [C@H]: H26, O10, C15 anticlockwise seen from C8

SMILES: COC(=O)[C@@H]1CCC[C@H](OS(C)(=O)=O)C1

34
C15H17FO
C -1.765 0.355 -2.371
C -2.451 -0.138 -1.343
C -2.017 -0.062 0.092
O -0.707 0.482 0.223
C 0.303 -0.377 -0.063
C 1.573 0.036 -0.112
C 2.722 -0.834 -0.368
C 3.940 -0.258 -0.743
C 5.061 -1.035 -1.013
C 4.953 -2.408 -0.905
F 6.028 -3.173 -1.162
C 3.771 -3.021 -0.525
C 2.666 -2.229 -0.252
C -2.961 0.804 0.902
C -2.995 2.325 0.631
C -3.172 2.538 2.152
C -2.615 1.115 2.376
H -2.150 0.284 -3.378
H -0.807 0.835 -2.229
H -3.409 -0.619 -1.508
H -2.015 -1.072 0.524
H 0.008 -1.405 -0.243
H 1.770 1.092 0.030
H 4.010 0.818 -0.829
H 6.001 -0.592 -1.303
H 3.731 -4.096 -0.434
H 1.752 -2.707 0.074
H -3.964 0.382 0.825
H -2.021 2.673 0.293
H -3.767 2.702 -0.035
H -2.637 3.365 2.610
H -4.225 2.599 2.424
H -3.075 0.497 3.145
H -1.536 1.131 2.515

Bonds of each atom but hydrogen, with their lengths:
C1: C2 1.331, H18 1.080, H19 1.081
C2: C1 1.331, C3 1.501, H20 1.085
C3: C2 1.501, O4 1.424, C14 1.516, H21 1.099
O4: C3 1.424, C5 1.356
C5: O4 1.356, C6 1.336, H22 1.085
C6: C5 1.336, C7 1.464, H23 1.084
C7: C6 1.464, C8 1.399, C13 1.401
C8: C7 1.399, C9 1.390, H24 1.082
C9: C8 1.390, C10 1.381, H25 1.079
C10: C9 1.381, F11 1.344, C12 1.385
F11: C10 1.344
C12: C10 1.385, C13 1.387, H26 1.080
C13: C7 1.401, C12 1.387, H27 1.082
C14: C3 1.516, C15 1.545, C17 1.546, H28 1.091
C15: C14 1.545, C16 1.546, H29 1.088, H30 1.087
C16: C15 1.546, C17 1.544, H31 1.086, H32 1.089
C17: C14 1.546, C16 1.544, H33 1.089, H34 1.088

Double bonds: C1=C2, C5=C6
Aromatic bonds: C7:C8, C7:C13, C8:C9, C9:C10, C10:C12, C12:C13

C3 [C@@H]: H21, O4, C14 clockwise seen from C2
C5=C6 E: O4 and C7 on opposite sides

SMILES: C=C[C@@H](O/C=C/c1ccc(F)cc1)C1CCC1